## Bonds broken and formed (computed, gas phase, 298.15 K, bond dissociation enthalpies in kcal/mol, from a machine-learned potential, ±0.6 kcal/mol)

NCc1cccc(C(=O)O)n1 + OO → NCO + O=C(O)c1cccc(O)n1
Broken: C-C in NCc1cccc(C(=O)O)n1 94.3, O-O in OO 50.1
Formed: C-O in NCO 92.4, C-O in O=C(O)c1cccc(O)n1 115.5
ΔH = 144.4 - 207.9 = -63.5 kcal/mol

NCc1cccc(C(N)=O)n1 + CCl → C + NCc1cc(Cl)cc(C(N)=O)n1
Broken: H-C in NCc1cccc(C(N)=O)n1 112.0, C-Cl in CCl 83.6
Formed: H-C in C 104.7, C-Cl in NCc1cc(Cl)cc(C(N)=O)n1 96.0
ΔH = 195.6 - 200.7 = -5.1 kcal/mol

NCc1cccc(CN)n1 + Cl → NCc1cccc(Cl)n1 + CN
Broken: C-C in NCc1cccc(CN)n1 92.0, Cl-H in Cl 103.0
Formed: C-Cl in NCc1cccc(Cl)n1 92.8, C-H in CN 92.7
ΔH = 195.0 - 185.5 = 9.5 kcal/mol